A relaxed molecule, computed positions (pm). Atoms in no particular order

atom x y z
C1 -252.7 110.3 -204.2
H2 329.0 3.6 42.5
H3 -317.6 171.9 -264.8
C4 295.9 138.6 267.9
C5 6.5 -135.1 36.4
H6 190.6 -150.5 -77.8
H7 -95.9 -298.0 8.8
C8 226.9 -11.9 74.3
H9 -16.3 -119.1 141.7
O10 410.4 143.6 230.9
H11 -43.5 -155.5 -229.3
H12 -190.6 -13.4 -368.4
H13 -147.2 74.1 116.2
C14 149.0 -98.6 7.9
C15 -240.7 134.7 -68.0
O16 -3.5 -273.0 2.5
C17 -98.1 -73.5 -184.6
H18 -296.5 215.1 -22.2
C19 -181.3 6.0 -262.5
C20 -85.7 -49.2 -47.8
H21 259.6 189.0 359.0
O22 73.1 72.5 238.2
C23 186.0 63.3 193.3
C24 -157.5 55.1 10.3

Bonds of each atom but hydrogen, with their lengths:
C1: H3 108.1, C15 138.9, C19 139.2
C4: O10 120.4, H21 110.3, C23 152.7
C5: H9 108.9, C14 149.8, O16 142.4, C20 151.6
C8: H2 108.1, C14 134.1, C23 146.6
O10: C4 120.4
C14: C5 149.8, H6 108.5, C8 134.1
C15: C1 138.9, H18 108.1, C24 139.2
O16: C5 142.4, H7 95.9
C17: H11 108.2, C19 139.0, C20 139.5
C19: C1 139.2, H12 108.1, C17 139.0
C20: C5 151.6, C17 139.5, C24 139.3
O22: C23 121.8
C23: C4 152.7, C8 146.6, O22 121.8
C24: H13 108.1, C15 139.2, C20 139.3

Double bonds: C4=O10, C8=C14, O22=C23
Aromatic bonds: C1:C15, C1:C19, C15:C24, C17:C19, C17:C20, C20:C24

SMILES: O=CC(=O)/C=C\[C@H](O)c1ccccc1

Atoms in the order of the SMILES: O10, C4, C23, O22, C8, C14, C5, O16, C20, C24, C15, C1, C19, C17